# Electron affinities of radicals (computed, isolated molecules, 298.15 K, ±2 kJ/mol)

radical: anion, electron affinity (kJ/mol)
- CC1CCCC([O])N1: CC1CCCC([O-])N1, 209
- CC1CCCC(O)[N]1: CC1CCCC(O)[N-]1, 122
- C[C]1CC(C(N)=O)CCC1=O: C[C-]1CC(C(N)=O)CCC1=O, 163
- CC1C[C](C(N)=O)CCC1=O: CC1C[C-](C(N)=O)CCC1=O, 169
- CC1CC(C([NH])=O)CCC1=O: CC1CC(C([NH-])=O)CCC1=O, 315
- CC1CC(C(N)=O)C[CH]C1=O: CC1CC(C(N)=O)C[CH-]C1=O, 192